Dissociation curves (calculated, gas phase, molecules kept rigid in the shapes that they have in contact, zero with the same shapes far apart, machine-learned potential, ±0.1 kcal/mol):

NC[C@@H](O)Cl and Clc1ccccc1 (chlorobenzene), Cl···C

distance (Å),energy (kcal/mol)
3.33,-2.4
3.53,-4.5
3.73,-4.9
3.93,-4.7
4.13,-4.1
4.43,-3.2
4.73,-2.4
5.23,-1.5
5.73,-1.0
6.73,-0.5
7.73,-0.3
9.73,-0.1

C=C[C@@H]1CCO1 and C (methane), C···C

distance (Å),energy (kcal/mol)
3.30,-0.7
3.50,-1.6
3.70,-1.8
3.90,-1.7
4.10,-1.5
4.40,-1.1
4.70,-0.8
5.20,-0.5
5.70,-0.3
6.70,-0.1
7.70,-0.1
9.70,0.0

FC(F)/C=C/Br and CN(C)C (trimethylamine), C···N

distance (Å),energy (kcal/mol)
2.97,-3.7
3.17,-5.7
3.37,-6.2
3.57,-5.9
3.77,-5.4
4.07,-4.3
4.37,-3.4
4.87,-2.2
5.37,-1.4
6.37,-0.6
7.37,-0.3
9.37,-0.1